## Bond lengths and angles, calculated (isolated molecules, atoms numbered as in the SMILES, hydrogens last)

### CC(=O)C(=N)C[C@H]1CO1

bond,length (Å)
C1-C2,1.500
C2=O3,1.214
C2-C4,1.513
C4=N5,1.274
C4-C6,1.509
C6-C7,1.496
C7-C8,1.460
C8-O9,1.431
O9-C7,1.436
C1-H10,1.088
C1-H11,1.089
C1-H12,1.085
N5-H13,1.020
C6-H14,1.090
C6-H15,1.092
C7-H16,1.085
C8-H17,1.082
C8-H18,1.082

angle,value (degrees)
C1-C2-O3,123.1
C1-C2-C4,117.6
O3-C2-C4,119.2
C2-C4-N5,117.1
C2-C4-C6,116.0
N5-C4-C6,126.9
C4-C6-C7,112.7
C6-C7-C8,122.0
C6-C7-O9,116.1
C8-C7-O9,59.2
C7-C8-O9,59.6
C8-O9-C7,61.2

### C1CCC(/N=N/[C@H]2COCN2)CC1

bond,length (Å)
C1-C2,1.525
C2-C3,1.525
C3-C4,1.524
C4-N5,1.465
N5=N6,1.239
N6-C7,1.464
C7-C8,1.550
C8-O9,1.415
O9-C10,1.420
C10-N11,1.448
C4-C12,1.524
C12-C13,1.525
C13-C1,1.525
N11-C7,1.464
C1-H14,1.094
C1-H15,1.091
C2-H16,1.094
C2-H17,1.091
C3-H18,1.093
C3-H19,1.091
C4-H20,1.095
C7-H21,1.089
C8-H22,1.087
C8-H23,1.093
C10-H24,1.085
C10-H25,1.094
N11-H26,1.014
C12-H27,1.091
C12-H28,1.093
C13-H29,1.090
C13-H30,1.094

angle,value (degrees)
C2-C1-C13,110.9
C1-C2-C3,111.2
C2-C3-C4,110.8
C3-C4-N5,108.4
C3-C4-C12,110.9
N5-C4-C12,108.1
C4-N5-N6,113.0
N5-N6-C7,112.7
N6-C7-C8,109.9
N6-C7-N11,108.5
C8-C7-N11,104.4
C7-C8-O9,105.4
C8-O9-C10,103.9
O9-C10-N11,106.8

### COCOC(=O)[C@H](O)NC(C)=O

bond,length (Å)
C1-O2,1.422
O2-C3,1.365
C3-O4,1.451
O4-C5,1.323
C5=O6,1.208
C5-C7,1.521
C7-O8,1.402
C7-N9,1.436
N9-C10,1.355
C10-C11,1.504
C10=O12,1.225
C1-H13,1.092
C1-H14,1.089
C1-H15,1.084
C3-H16,1.085
C3-H17,1.093
C7-H18,1.093
O8-H19,0.967
N9-H20,1.007
C11-H21,1.089
C11-H22,1.087
C11-H23,1.086

angle,value (degrees)
C1-O2-C3,112.9
O2-C3-O4,108.0
C3-O4-C5,114.8
O4-C5-O6,124.9
O4-C5-C7,111.4
O6-C5-C7,123.7
C5-C7-O8,107.5
C5-C7-N9,107.6
O8-C7-N9,113.2
C7-N9-C10,118.8
N9-C10-C11,116.6
N9-C10-O12,120.9
C11-C10-O12,122.5

### NC(=O)c1cc(O)no1

bond,length (Å)
N1-C2,1.351
C2=O3,1.214
C2-C4,1.485
C4:C5,1.352
C5:C6,1.418
C6-O7,1.337
C6:N8,1.308
N8:O9,1.396
O9:C4,1.347
N1-H10,1.003
N1-H11,1.003
C5-H12,1.073
O7-H13,0.963

angle,value (degrees)
N1-C2-O3,124.8
N1-C2-C4,114.7
O3-C2-C4,120.5
C2-C4-C5,130.6
C2-C4-O9,118.4
C5-C4-O9,111.0
C4-C5-C6,102.5
C5-C6-O7,125.0
C5-C6-N8,113.1
O7-C6-N8,121.9
C6-N8-O9,104.9
N8-O9-C4,108.5

### CC(=O)C[C@H](N)C(=O)NCO

bond,length (Å)
C1-C2,1.505
C2=O3,1.214
C2-C4,1.511
C4-C5,1.520
C5-N6,1.460
C5-C7,1.526
C7=O8,1.226
C7-N9,1.346
N9-C10,1.443
C10-O11,1.403
C1-H12,1.090
C1-H13,1.085
C1-H14,1.090
C4-H15,1.092
C4-H16,1.095
C5-H17,1.093
N6-H18,1.011
N6-H19,1.014
N9-H20,1.007
C10-H21,1.090
C10-H22,1.085
O11-H23,0.963

angle,value (degrees)
C1-C2-O3,121.8
C1-C2-C4,116.4
O3-C2-C4,121.8
C2-C4-C5,112.8
C4-C5-N6,115.4
C4-C5-C7,110.1
N6-C5-C7,110.7
C5-C7-O8,122.2
C5-C7-N9,115.3
O8-C7-N9,122.4
C7-N9-C10,119.1
N9-C10-O11,112.7